## Vibrations, calculated (isolated molecules, harmonic)

### CCO[C@H]1C[C@@](N)(CO)[C@H](B(O)O)N1, C7H17BN2O4

Frequencies (harmonic, cm-1): 29, 40, 60, 90, 108, 128, 140, 203, 213, 242, 256, 294, 299, 317, 330, 375, 394, 415, 451, 504, 542, 573, 592, 658, 682, 716, 732, 802, 828, 848, 894, 918, 941, 958, 967, 994, 1024, 1034, 1039, 1052, 1089, 1100, 1108, 1136, 1145, 1157, 1190, 1208, 1223, 1252, 1280, 1284, 1300, 1324, 1344, 1359, 1377, 1386, 1404, 1416, 1422, 1455, 1465, 1474, 1486, 1498, 1506, 1520, 1523, 1645, 3014, 3020, 3024, 3043, 3051, 3065, 3071, 3100, 3118, 3126, 3130, 3424, 3485, 3532, 3562, 3850, 3863
Zero-point energy: 7.268 eV
Entropy at 298.15 K (vibrations below 60 cm^-1 counted as 60): 513.6 J/(mol K)
Rotational constants (GHz): 0.877, 0.457, 0.345

### CCO[C@H]1C[C@@](N)(CO)[C@@H](B(O)O)N1, C7H17BN2O4

Frequencies (harmonic, cm-1): 35, 47, 71, 105, 144, 163, 199, 210, 224, 229, 271, 280, 304, 325, 349, 408, 428, 458, 489, 525, 546, 578, 601, 643, 693, 713, 785, 791, 818, 835, 869, 884, 890, 925, 953, 970, 1006, 1044, 1047, 1067, 1090, 1097, 1118, 1121, 1138, 1164, 1186, 1207, 1236, 1252, 1298, 1310, 1325, 1329, 1353, 1375, 1386, 1399, 1405, 1418, 1422, 1453, 1462, 1486, 1498, 1505, 1508, 1512, 1524, 1659, 2994, 3007, 3044, 3047, 3054, 3068, 3078, 3099, 3122, 3122, 3133, 3476, 3537, 3561, 3586, 3588, 3845
Zero-point energy: 7.285 eV
Entropy at 298.15 K (vibrations below 60 cm^-1 counted as 60): 499.0 J/(mol K)
Rotational constants (GHz): 1.030, 0.481, 0.434

### CCO[C@H]1C[C@H](N)C[C@H](CCCc2ncns2)C1, C13H23N3OS

Frequencies (harmonic, cm-1): 16, 27, 44, 52, 61, 81, 105, 133, 146, 171, 210, 223, 245, 265, 290, 308, 313, 337, 377, 395, 427, 442, 462, 468, 501, 527, 537, 595, 642, 697, 718, 784, 793, 820, 832, 850, 867, 874, 885, 894, 908, 918, 926, 950, 956, 988, 1021, 1044, 1057, 1070, 1094, 1105, 1115, 1132, 1139, 1148, 1162, 1170, 1189, 1197, 1214, 1232, 1246, 1267, 1292, 1298, 1302, 1310, 1334, 1336, 1351, 1367, 1370, 1383, 1386, 1388, 1392, 1402, 1412, 1417, 1420, 1430, 1432, 1473, 1478, 1479, 1490, 1495, 1498, 1500, 1502, 1519, 1536, 1655, 2979, 2998, 3002, 3009, 3015, 3022, 3036, 3037, 3040, 3041, 3051, 3059, 3063, 3078, 3081, 3087, 3099, 3106, 3117, 3129, 3229, 3480, 3567
Zero-point energy: 9.772 eV
Entropy at 298.15 K (vibrations below 60 cm^-1 counted as 60): 581.0 J/(mol K)
Rotational constants (GHz): 0.463, 0.278, 0.256

### CCO[C@H]1C[C@@H](N)C[C@@H](CCCc2ncns2)C1, C13H23N3OS

Frequencies (harmonic, cm-1): 19, 22, 30, 42, 60, 86, 98, 117, 150, 158, 205, 217, 250, 255, 260, 293, 310, 323, 350, 406, 426, 434, 457, 472, 510, 540, 550, 577, 608, 650, 721, 769, 788, 824, 857, 861, 868, 882, 888, 902, 917, 929, 937, 948, 983, 1006, 1044, 1055, 1068, 1090, 1103, 1112, 1126, 1143, 1144, 1152, 1176, 1186, 1190, 1197, 1210, 1228, 1246, 1276, 1283, 1298, 1300, 1301, 1311, 1319, 1335, 1353, 1370, 1379, 1384, 1392, 1396, 1400, 1408, 1412, 1426, 1428, 1444, 1483, 1484, 1488, 1492, 1493, 1500, 1506, 1509, 1534, 1537, 1658, 2953, 2986, 2988, 2996, 3007, 3018, 3020, 3026, 3032, 3046, 3049, 3054, 3057, 3062, 3084, 3094, 3099, 3104, 3129, 3135, 3230, 3482, 3569
Zero-point energy: 9.766 eV
Entropy at 298.15 K (vibrations below 60 cm^-1 counted as 60): 588.2 J/(mol K)
Rotational constants (GHz): 0.534, 0.186, 0.153

### CCO[C@H]1C[C@H](N)CC[C@H](C(N)=O)C1, C10H20N2O2

Frequencies (harmonic, cm-1): 37, 51, 63, 91, 140, 143, 206, 210, 246, 248, 272, 300, 313, 337, 361, 390, 405, 446, 469, 508, 521, 559, 630, 675, 734, 751, 798, 818, 824, 852, 867, 902, 919, 938, 975, 982, 1035, 1055, 1058, 1078, 1100, 1128, 1140, 1146, 1164, 1188, 1188, 1197, 1231, 1248, 1273, 1287, 1306, 1312, 1346, 1351, 1368, 1382, 1388, 1399, 1407, 1407, 1415, 1423, 1436, 1449, 1482, 1488, 1492, 1505, 1509, 1510, 1533, 1651, 1660, 1748, 2977, 2984, 3015, 3021, 3024, 3028, 3041, 3050, 3053, 3067, 3074, 3078, 3101, 3102, 3129, 3136, 3426, 3476, 3558, 3670
Zero-point energy: 8.337 eV
Entropy at 298.15 K (vibrations below 60 cm^-1 counted as 60): 501.0 J/(mol K)
Rotational constants (GHz): 0.838, 0.514, 0.398

### CCO[C@H]1C[C@@H](N)CC[C@H](C(N)=O)C1, C10H20N2O2

Frequencies (harmonic, cm-1): 30, 46, 53, 70, 107, 126, 151, 190, 202, 212, 239, 253, 285, 301, 309, 343, 372, 427, 480, 485, 510, 534, 580, 608, 645, 744, 802, 822, 832, 863, 872, 903, 920, 926, 980, 998, 1029, 1063, 1068, 1070, 1092, 1102, 1127, 1146, 1155, 1179, 1190, 1199, 1222, 1251, 1264, 1282, 1297, 1307, 1316, 1329, 1353, 1370, 1375, 1378, 1406, 1408, 1420, 1426, 1437, 1446, 1484, 1488, 1492, 1500, 1505, 1508, 1535, 1625, 1657, 1765, 2950, 2984, 2992, 3021, 3023, 3030, 3044, 3046, 3048, 3048, 3065, 3084, 3088, 3094, 3126, 3135, 3496, 3584, 3604, 3745
Zero-point energy: 8.288 eV
Entropy at 298.15 K (vibrations below 60 cm^-1 counted as 60): 521.8 J/(mol K)
Rotational constants (GHz): 0.660, 0.581, 0.334